Bond strengths (computed, isolated molecules, 298.15 K, some bonds left out, ±0.5 kcal/mol)

CCCCC(CC)S(C)(=O)=O

bond: radicals formed; bond dissociation enthalpy (kcal/mol)
C-S: CCCCC(CC)[S](=O)=O + methyl radical ([CH3]); 69.2
C-S: CC[CH]CCCC + C[S](=O)=O; 70.1
C-C: [CH2]CC + [CH2]C(CC)S(C)(=O)=O; 86.7
C-C: [CH2]C(CCCC)S(C)(=O)=O + methyl radical ([CH3]); 87.1
C-C: CCCC[CH]S(C)(=O)=O + ethyl radical ([CH2]C); 87.9
C-C: [CH2]CCC + CC[CH]S(C)(=O)=O; 88.2
C-C: ethyl radical ([CH2]C) + [CH2]CC(CC)S(C)(=O)=O; 88.4
C-C: methyl radical ([CH3]) + [CH2]CCC(CC)S(C)(=O)=O; 89.2
C-H: CCCC[C](CC)S(C)(=O)=O + hydrogen atom ([H]); 95.1
C-H: C[CH]C(CCCC)S(C)(=O)=O + hydrogen atom ([H]); 95.8
C-H: CCC[CH]C(CC)S(C)(=O)=O + hydrogen atom ([H]); 95.9
C-H: C[CH]CCC(CC)S(C)(=O)=O + hydrogen atom ([H]); 98.2
C-H: CC[CH]CC(CC)S(C)(=O)=O + hydrogen atom ([H]); 98.9
C-H: [CH2]CCCC(CC)S(C)(=O)=O + hydrogen atom ([H]); 100.9
C-H: [CH2]CC(CCCC)S(C)(=O)=O + hydrogen atom ([H]); 101.3
C-H: [CH2]S(=O)(=O)C(CC)CCCC + hydrogen atom ([H]); 104.2

CC(=O)CC=Cc1cccc(C2CC2)c1

C-C: acetyl radical (C[C]=O) + [CH2]C=Cc1cccc(C2CC2)c1; 64.0
C-H: CC(=O)[CH]C=Cc1cccc(C2CC2)c1 + hydrogen atom ([H]); 76.0
C-C: methyl radical ([CH3]) + O=[C]CC=Cc1cccc(C2CC2)c1; 83.3
C-C: [CH2]C(C)=O + [CH]=Cc1cccc(C2CC2)c1; 94.0
C-H: [CH2]C(=O)CC=Cc1cccc(C2CC2)c1 + hydrogen atom ([H]); 96.1
C-H: CC(=O)CC=Cc1cccc([C]2CC2)c1 + hydrogen atom ([H]); 96.7
C-H: CC(=O)CC=[C]c1cccc(C2CC2)c1 + hydrogen atom ([H]); 104.0
C-H: CC(=O)CC=Cc1cccc(C2[CH]C2)c1 + hydrogen atom ([H]); 109.0
C-H: CC(=O)C[C]=Cc1cccc(C2CC2)c1 + hydrogen atom ([H]); 109.2
C-H: CC(=O)CC=Cc1[c]c(C2CC2)ccc1 + hydrogen atom ([H]); 110.6
C-C: CC(=O)CC=Cc1c[c]ccc1 + [CH]1CC1; 111.6
C-H: CC(=O)CC=Cc1[c]ccc(C2CC2)c1 + hydrogen atom ([H]); 112.4
C-H: CC(=O)CC=Cc1c[c]cc(C2CC2)c1 + hydrogen atom ([H]); 112.6
C-H: CC(=O)CC=Cc1cc[c]c(C2CC2)c1 + hydrogen atom ([H]); 113.2
C-C: [CH]=CCC(C)=O + [c]1cccc(C2CC2)c1; 115.6

[O-][O+]=COc1ccccc1

C-O: [O]C=[O+][O-] + phenyl radical ([c]1ccccc1); 43.1
C-H: [O-][O+]=[C]Oc1ccccc1 + hydrogen atom ([H]); 94.7
C-H: [O-][O+]=COc1c[c]ccc1 + hydrogen atom ([H]); 113.4
C-H: [O-][O+]=COc1[c]cccc1 + hydrogen atom ([H]); 113.7
C-H: [O-][O+]=COc1cc[c]cc1 + hydrogen atom ([H]); 113.8

COCC=CC(=O)CC(=O)O

C-O: methoxy radical (C[O]) + [CH2]C=CC(=O)CC(=O)O; 68.4
C-H: CO[CH]C=CC(=O)CC(=O)O + hydrogen atom ([H]); 75.9
C-C: COCC=C[C]=O + [CH2]C(=O)O; 78.2
C-O: methyl radical ([CH3]) + [O]CC=CC(=O)CC(=O)O; 84.5
C-C: [CH2]C(=O)C=CCOC + O=[C]O; 85.1
C-H: COCC=CC(=O)[CH]C(=O)O + hydrogen atom ([H]); 90.3
C-H: [CH2]OCC=CC(=O)CC(=O)O + hydrogen atom ([H]); 97.5
C-C: [CH]=CCOC + O=[C]CC(=O)O; 98.9
C-C: [CH2]OC + [CH]=CC(=O)CC(=O)O; 98.9
C-H: COC[C]=CC(=O)CC(=O)O + hydrogen atom ([H]); 109.5
C-O: COCC=CC(=O)C[C]=O + hydroxyl radical ([OH]); 109.7
C-H: COCC=[C]C(=O)CC(=O)O + hydrogen atom ([H]); 110.7
O-H: COCC=CC(=O)CC([O])=O + hydrogen atom ([H]); 110.8

N#CC1CCCC(c2ccccc2)N1

C-H: N#C[C]1CCCC(c2ccccc2)N1 + hydrogen atom ([H]); 83.4
C-H: N#CC1CCC[C](c2ccccc2)N1 + hydrogen atom ([H]); 84.5
C-C: N#CC1CCC[CH]N1 + phenyl radical ([c]1ccccc1); 98.0
N-H: N#CC1CCCC(c2ccccc2)[N]1 + hydrogen atom ([H]); 98.3
C-H: N#CC1C[CH]CC(c2ccccc2)N1 + hydrogen atom ([H]); 99.5
C-H: N#CC1CC[CH]C(c2ccccc2)N1 + hydrogen atom ([H]); 101.0
C-H: N#CC1[CH]CCC(c2ccccc2)N1 + hydrogen atom ([H]); 101.5
C-H: N#CC1CCCC(c2c[c]ccc2)N1 + hydrogen atom ([H]); 112.5
C-H: N#CC1CCCC(c2cc[c]cc2)N1 + hydrogen atom ([H]); 112.9
C-C: [C]#N + [CH]1CCCC(c2ccccc2)N1; 113.0
C-H: N#CC1CCCC(c2[c]cccc2)N1 + hydrogen atom ([H]); 113.1

C1CC2SCNC2O1

C-H: [CH]1NC2OCCC2S1 + hydrogen atom ([H]); 90.4
C-H: [CH]1CC2SCNC2O1 + hydrogen atom ([H]); 94.8
C-H: C1CC2SCN[C]2O1 + hydrogen atom ([H]); 95.6
C-H: C1C[C]2SCNC2O1 + hydrogen atom ([H]); 96.4
C-H: [CH]1COC2NCSC12 + hydrogen atom ([H]); 98.3
N-H: C1CC2SC[N]C2O1 + hydrogen atom ([H]); 98.6

NCC=NC(=O)Cc1cccs1

C-C: NCC=N[C]=O + [CH2]c1cccs1; 59.0
C-H: N[CH]C=NC(=O)Cc1cccs1 + hydrogen atom ([H]); 71.7
C-N: amino radical ([NH2]) + [CH2]C=NC(=O)Cc1cccs1; 76.5
C-N: [N]=CCN + O=[C]Cc1cccs1; 78.2
C-H: NCC=NC(=O)[CH]c1cccs1 + hydrogen atom ([H]); 81.5
C-C: [CH2]N + [CH]=NC(=O)Cc1cccs1; 86.3
C-H: NC[C]=NC(=O)Cc1cccs1 + hydrogen atom ([H]); 98.2
N-H: [NH]CC=NC(=O)Cc1cccs1 + hydrogen atom ([H]); 100.9
C-C: [CH2]C(=O)N=CCN + [c]1cccs1; 102.5
C-H: NCC=NC(=O)Cc1c[c]cs1 + hydrogen atom ([H]); 115.5
C-H: NCC=NC(=O)Cc1[c]ccs1 + hydrogen atom ([H]); 115.7
C-H: NCC=NC(=O)Cc1cc[c]s1 + hydrogen atom ([H]); 117.7

Cc1ccnc(Cc2ccccc2)c1

C-H: Cc1ccnc([CH]c2ccccc2)c1 + hydrogen atom ([H]); 84.1
C-C: Cc1c[c]ncc1 + benzyl radical ([CH2]c1ccccc1); 87.3
C-H: [CH2]c1ccnc(Cc2ccccc2)c1 + hydrogen atom ([H]); 90.5
C-C: [CH2]c1cc(C)ccn1 + phenyl radical ([c]1ccccc1); 92.0
C-C: methyl radical ([CH3]) + [c]1ccnc(Cc2ccccc2)c1; 103.3
C-H: Cc1c[c]nc(Cc2ccccc2)c1 + hydrogen atom ([H]); 106.7
C-H: Cc1ccnc(Cc2[c]cccc2)c1 + hydrogen atom ([H]); 112.4
C-H: Cc1ccnc(Cc2c[c]ccc2)c1 + hydrogen atom ([H]); 112.4
C-H: Cc1ccnc(Cc2cc[c]cc2)c1 + hydrogen atom ([H]); 112.8
C-H: Cc1[c]c(Cc2ccccc2)ncc1 + hydrogen atom ([H]); 112.8
C-H: Cc1[c]cnc(Cc2ccccc2)c1 + hydrogen atom ([H]); 113.4